Calculated molecules in contact (gas phase, best geometry found, against the relaxed molecules far apart, ±0.4 kJ/mol):

pair: binding energy (kJ/mol)
C=CN(C)CN with ClC(Cl)Cl: 24.5